**Calculated electron affinities of radicals (gas phase, 298.15 K, machine-learned potential, ±2 kJ/mol)**

| radical | anion | electron affinity (kJ/mol) |
| --- | --- | --- |
| CC(C[NH])OC(=O)CC1CO1 | CC(C[NH-])OC(=O)CC1CO1 | 109 |
| N#C[CH]NC(=O)CC#N | N#C[CH-]NC(=O)CC#N | 208 |
| CC(CN)OC(=O)[CH]C1CO1 | CC(CN)OC(=O)[CH-]C1CO1 | 208 |
| [CH2]C(=O)NC(O)C=CC(=O)c1ccc(Cl)cc1 | [CH2-]C(=O)NC(O)C=CC(=O)c1ccc(Cl)cc1 | 217 |
| O=C([CH]CF)ON=COc1ccccc1 | O=C([CH-]CF)ON=COc1ccccc1 | 230 |
| CC(C)(C)C1[CH]C(=O)N(C(=O)O)C1 | CC(C)(C)C1[CH-]C(=O)N(C(=O)O)C1 | 254 |
| O=C1CC(Br)C[N]1 | O=C1CC(Br)C[N-]1 | 295 |
| N#C[CH]C(=O)NCC#N | N#C[CH-]C(=O)NCC#N | 300 |
| CC(=O)NC([O])C=CC(=O)c1ccc(Cl)cc1 | CC(=O)NC([O-])C=CC(=O)c1ccc(Cl)cc1 | 308 |
| CC(=O)[N]C(O)C=CC(=O)c1ccc(Cl)cc1 | CC(=O)[N-]C(O)C=CC(=O)c1ccc(Cl)cc1 | 344 |
| CC(C)(C)C1CC(=O)N(C([O])=O)C1 | CC(C)(C)C1CC(=O)N(C(=O)[O-])C1 | 361 |
| N#CC[N]C(=O)CC#N | N#CC[N-]C(=O)CC#N | 390 |